Conformers, computed (isolated molecules, atoms numbered as in the SMILES, hydrogens last, from a machine-learned potential, ±0.004 eV)

CC(C)(C)/C=C\[C@@H]1C[C@@H]1[SiH3]:

conformer: shape, relative energy (eV)
1: C1-C2-C5-C6 1°; C5-C6-C7-C8 169°, 0.000
2: C1-C2-C5-C6 127°; C5-C6-C7-C8 172°, 0.000
3: C1-C2-C5-C6 0°; C5-C6-C7-C8 175°, 0.002
4: C1-C2-C5-C6 98°; C5-C6-C7-C8 -78°, 0.062
5: C1-C2-C5-C6 79°; C5-C6-C7-C8 -102°, 0.086

CC(C)(C)/C=C\[C@@H]1C[C@H]1[SiH3]:

1: C1-C2-C5-C6 0°; C5-C6-C7-C8 -153°, 0.000
2: C1-C2-C5-C6 120°; C5-C6-C7-C8 -147°, 0.001
3: C1-C2-C5-C6 -1°; C5-C6-C7-C8 -158°, 0.002
4: C1-C2-C5-C6 96°; C5-C6-C7-C8 -83°, 0.072